Computed positions (Å), a relaxed molecule. Atoms in no particular order

20
C6H11NO2
O -1.721 2.074 -0.036
H 0.073 0.614 1.243
H 0.493 1.218 -2.209
C 1.338 -1.013 0.608
O 0.586 1.121 -1.258
C -2.138 1.167 -2.194
H -0.779 -0.900 0.986
N -2.348 1.369 -3.313
C -0.386 0.191 -0.796
H -0.903 2.525 -0.277
H -2.506 0.241 -0.349
H 2.122 -0.364 0.220
C -1.753 0.892 -0.791
H 0.937 -2.169 2.397
H 2.650 -2.022 2.009
C 0.016 -0.260 0.592
C 1.698 -1.492 2.006
H -0.438 -0.672 -1.467
H 1.275 -1.868 -0.069
H 1.781 -0.652 2.696

SMILES: CCC[C@H](O)[C@@H](O)C#N